Reaction energies, computed (isolated molecules, 298.15 K, from a machine-learned potential, ±0.04 eV)

| reaction | type | heat of reaction (eV) |
| --- | --- | --- |
| C=COC(C=Cc1ccccc1)CF + water, O ⇌ CC(O)OC(C=Cc1ccccc1)CF | addition of water to the C=C bond | -0.731 |
| C=COC(C=Cc1ccccc1)CF + bromine, BrBr ⇌ FCC(C=Cc1ccccc1)OC(Br)CBr | addition of bromine to the C=C bond | -1.222 |
| C=COC(C=Cc1ccccc1)CF + methane, C ⇌ C=COCCF + CC=Cc1ccccc1 | exchange of groups with methane | 0.218 |
| C=COC(C=Cc1ccccc1)CF + 1,3-butadiene, C=CC=C ⇌ FCC(C=Cc1ccccc1)OC1CC=CCC1 | Diels-Alder reaction with 1,3-butadiene | -1.668 |
| C=COC(C=Cc1ccncc1)S(C)(=O)=O + bromine, BrBr ⇌ C=COC(C(Br)C(Br)c1ccncc1)S(C)(=O)=O | addition of bromine to the C=C bond | -0.833 |
| C=COC(C=Cc1ccncc1)S(C)(=O)=O + methane, C ⇌ C=COC(C=C)S(C)(=O)=O + Cc1ccncc1 | exchange of groups with methane | 0.283 |
| C=COC(C=Cc1ccncc1)S(C)(=O)=O + hydrogen chloride, Cl ⇌ C=COC(CC(Cl)c1ccncc1)S(C)(=O)=O | addition of hydrogen chloride to the C=C bond | -0.539 |
| C=COC(C=Cc1ccncc1)S(C)(=O)=O + bromine, BrBr ⇌ CS(=O)(=O)C(C=Cc1ccncc1)OC(Br)CBr | addition of bromine to the C=C bond | -1.233 |